Calculated positions (Å), displacements from the relaxed shape (Å), forces (eV/Å, ±0.009) and work on the way back, half of force times distance (eV), distorted molecules. Atoms in the order of the SMILES, hydrogens last

# O=CBC[C@@H]1CO1

atom,x (Å),y (Å),z (Å),dx (Å),dy (Å),dz (Å),Fx (eV/Å),Fy (eV/Å),Fz (eV/Å),work (eV)
O1,-0.33,-2.54,2.34,0.00,0.00,0.00,0.02,-0.02,0.00,0.00
C2,-0.26,-2.52,1.12,0.00,0.00,0.00,-0.13,0.10,-0.02,0.00
B3,0.49,-1.28,0.50,0.00,0.00,0.00,0.86,-0.47,0.16,0.00
C4,-0.15,0.10,0.41,0.10,0.01,0.04,-4.17,-0.51,-1.40,0.24
C5,0.47,1.12,-0.44,0.00,0.00,0.00,1.16,0.62,-0.09,0.00
C6,-0.23,2.07,-1.29,0.00,0.00,0.00,-0.10,-0.08,0.08,0.00
O7,0.42,0.93,-1.86,0.00,0.00,0.00,-0.06,-0.09,0.09,0.00
H8,-0.71,-3.34,0.53,0.00,0.00,0.00,0.03,0.00,0.01,0.00
H9,1.66,-1.39,0.27,0.00,0.00,0.00,0.02,-0.21,-0.10,0.00
H10,-0.36,0.43,1.41,0.00,0.00,0.00,0.15,0.34,0.69,0.00
H11,-1.27,-0.04,0.00,0.00,0.00,0.00,2.09,0.12,0.76,0.00
H12,1.46,1.40,-0.08,0.00,0.00,0.00,0.13,0.23,-0.20,0.00
H13,-1.31,2.04,-1.33,0.00,0.00,0.00,-0.01,-0.01,0.00,0.00
H14,0.22,3.02,-1.54,0.00,0.00,0.00,0.01,-0.01,0.03,0.00

Sum of the work: 0.24 eV. Energy above the relaxed shape: 0.26 eV

# C=C(C)/C=C\N(C)CCCl

atom,x (Å),y (Å),z (Å),dx (Å),dy (Å),dz (Å),Fx (eV/Å),Fy (eV/Å),Fz (eV/Å),work (eV)
C1,1.80,-1.22,0.17,-0.02,0.01,0.04,0.79,-1.12,0.26,0.01
C2,2.04,0.06,0.02,0.01,-0.03,0.01,-1.06,2.97,-1.75,0.06
C3,3.22,0.74,0.53,-0.03,0.00,-0.07,-0.43,-0.32,4.17,0.14
C4,1.15,0.99,-0.81,0.01,0.02,-0.05,-0.75,-3.63,2.66,0.11
C5,-0.21,0.94,-0.79,-0.01,-0.10,-0.02,1.91,2.78,-1.66,0.13
N6,-1.10,0.60,0.14,0.02,0.09,0.03,-2.26,-1.89,1.11,0.09
C7,-0.76,-0.04,1.43,-0.01,-0.04,0.02,0.85,3.19,-0.23,0.07
C8,-2.44,0.30,-0.42,0.01,0.06,-0.05,0.81,-3.09,4.73,0.21
C9,-2.55,-1.08,-0.98,0.01,0.08,-0.01,-0.57,-2.81,1.39,0.12
Cl10,-4.23,-1.46,-1.58,-0.01,-0.01,-0.03,0.39,0.46,0.07,0.01
H11,1.05,-1.70,-0.38,0.08,0.00,-0.03,-1.28,-0.57,-0.53,0.04
H12,2.50,-1.87,0.67,0.00,-0.01,-0.01,0.24,-0.12,0.34,0.00
H13,2.96,1.47,1.37,-0.01,0.00,0.01,0.03,-0.63,-1.01,0.01
H14,3.89,0.05,1.02,-0.03,0.04,-0.03,0.36,-0.44,0.13,0.02
H15,3.79,1.28,-0.12,-0.02,0.00,0.05,1.14,1.41,-2.22,0.07
H16,1.69,1.58,-1.46,0.05,-0.06,-0.01,0.59,1.25,-1.50,0.02
H17,-0.67,1.62,-1.52,0.01,-0.03,0.01,0.00,-0.44,-0.09,-0.01
H18,-0.38,-1.02,1.40,0.01,0.02,0.00,0.01,-1.60,-0.23,0.02
H19,0.09,0.55,1.82,0.04,-0.06,0.00,-0.48,-0.36,-0.28,0.00
H20,-1.55,0.14,2.15,0.07,0.07,0.08,-0.38,-0.41,-0.22,0.04
H21,-3.16,0.34,0.43,0.00,0.01,-0.03,0.37,0.18,-0.41,-0.01
H22,-2.77,0.92,-1.11,-0.05,-0.06,0.01,-0.84,3.32,-3.05,0.09
H23,-1.90,-1.28,-1.80,0.00,-0.02,0.02,0.53,0.11,-0.71,0.01
H24,-2.40,-1.95,-0.22,-0.06,-0.02,0.02,0.05,1.75,-0.95,0.03

Sum of the work: 1.26 eV. Energy above the relaxed shape: 1.24 eV

# C=C[C@@H](CC#N)S/C=C\CO

atom,x (Å),y (Å),z (Å),dx (Å),dy (Å),dz (Å),Fx (eV/Å),Fy (eV/Å),Fz (eV/Å),work (eV)
C1,-0.72,-1.68,2.28,0.05,-0.01,0.02,-3.01,0.94,0.37,0.08
C2,0.40,-1.24,1.72,0.05,-0.04,0.00,-3.75,4.38,0.22,0.18
C3,0.46,0.28,1.22,-0.04,0.09,0.02,1.61,-3.95,1.56,0.19
C4,1.69,0.93,1.95,0.02,0.00,0.09,-0.70,1.55,-6.56,0.30
C5,1.52,1.14,3.26,0.07,0.04,-0.04,-4.62,2.71,16.72,0.44
N6,1.12,1.37,4.54,-0.14,0.13,0.11,3.68,-1.98,-11.26,1.01
S7,0.94,0.21,-0.49,0.07,0.01,0.09,-1.24,0.20,-1.70,0.12
C8,-0.60,-0.46,-1.14,-0.02,0.09,0.07,-0.71,-1.94,-0.87,0.11
C9,-1.12,-0.43,-2.40,-0.08,-0.06,0.05,7.64,5.66,1.68,0.43
C10,-0.35,0.52,-3.38,0.10,-0.02,0.09,-4.33,-2.19,-3.70,0.36
O11,-1.51,1.28,-4.17,-0.07,-0.03,-0.04,1.12,0.60,3.56,0.12
H12,-0.88,-2.67,2.69,-0.05,0.02,0.07,0.38,0.02,-0.07,0.01
H13,-1.75,-1.02,2.36,-0.10,0.03,0.01,2.87,-1.45,-0.45,0.17
H14,1.28,-1.70,1.73,0.05,0.13,0.10,3.29,-2.19,-0.17,0.07
H15,-0.53,0.64,1.40,-0.11,-0.11,0.03,-0.33,1.11,0.13,0.04
H16,1.78,1.94,1.41,-0.01,0.03,0.00,0.17,-0.93,0.83,0.01
H17,2.60,0.43,1.71,0.01,0.06,0.00,0.43,-0.64,-0.16,0.02
H18,-1.02,-1.31,-0.61,0.05,-0.07,-0.08,0.16,0.47,0.97,0.05
H19,-1.87,-0.94,-2.74,0.05,-0.01,0.02,-3.93,-2.76,-1.51,0.10
H20,0.05,-0.05,-4.30,0.01,-0.02,-0.04,-0.17,0.87,1.87,0.05
H21,0.33,1.20,-2.95,0.02,0.01,0.06,0.64,0.65,0.56,-0.03
H22,-1.92,1.82,-3.40,-0.03,-0.02,0.07,0.78,-1.16,-2.03,0.07

Sum of the work: 3.91 eV. Energy above the relaxed shape: 4.27 eV

# C=C(CO/C=C/C=O)C1CC1

atom,x (Å),y (Å),z (Å),dx (Å),dy (Å),dz (Å),Fx (eV/Å),Fy (eV/Å),Fz (eV/Å),work (eV)
C1,-1.03,-1.60,1.76,0.00,0.00,0.00,0.13,0.65,0.04,0.00
C2,-0.49,-1.08,0.66,0.00,0.00,0.00,0.14,-3.01,-1.58,0.00
C3,-0.12,0.23,0.30,0.07,-0.15,-0.28,-1.10,5.48,8.29,1.61
O4,1.20,0.54,0.29,0.00,0.00,0.00,2.10,-0.97,-1.56,0.00
C5,1.63,1.80,0.14,0.00,0.00,0.00,-0.21,0.14,-0.11,0.00
C6,0.92,2.94,0.23,0.00,0.00,0.00,-0.18,-0.16,0.00,0.00
C7,1.62,4.19,0.03,0.00,0.00,0.00,0.08,0.12,0.01,0.00
O8,1.10,5.29,0.09,0.00,0.00,0.00,0.01,-0.08,-0.01,0.00
C9,-0.18,-1.86,-0.57,0.00,0.00,0.00,-0.31,-1.44,-0.12,0.00
C10,-0.86,-3.15,-0.88,0.00,0.00,0.00,0.13,-0.14,-0.18,0.00
C11,-1.21,-1.92,-1.67,0.00,0.00,0.00,0.00,0.02,0.10,0.00
H12,-1.27,-2.65,1.84,0.00,0.00,0.00,0.05,0.01,-0.11,0.00
H13,-1.25,-0.98,2.62,0.00,0.00,0.00,0.00,0.06,-0.03,0.00
H14,-0.76,0.84,-0.23,0.00,0.00,0.00,-0.93,0.66,-2.22,0.00
H15,-0.43,0.89,1.51,0.00,0.00,0.00,0.10,-1.26,-2.60,0.00
H16,2.69,1.82,-0.07,0.00,0.00,0.00,-0.02,-0.04,0.12,0.00
H17,-0.14,2.98,0.44,0.00,0.00,0.00,-0.01,-0.04,-0.03,0.00
H18,2.70,4.10,-0.19,0.00,0.00,0.00,-0.02,0.00,0.01,0.00
H19,0.85,-1.77,-0.90,0.00,0.00,0.00,0.05,0.00,0.00,0.00
H20,-1.60,-3.52,-0.18,0.00,0.00,0.00,0.02,0.02,0.02,0.00
H21,-0.28,-3.92,-1.36,0.00,0.00,0.00,-0.05,-0.03,-0.03,0.00
H22,-2.16,-1.46,-1.47,0.00,0.00,0.00,-0.01,0.01,-0.01,0.00
H23,-0.87,-1.85,-2.69,0.00,0.00,0.00,0.01,0.00,-0.02,0.00

Sum of the work: 1.61 eV. Energy above the relaxed shape: 2.08 eV

# COC(C)(Cc1ccccc1)OC

atom,x (Å),y (Å),z (Å),dx (Å),dy (Å),dz (Å),Fx (eV/Å),Fy (eV/Å),Fz (eV/Å),work (eV)
C1,-1.24,-1.71,-2.86,0.07,-0.10,-0.20,-4.31,-0.31,7.84,0.92
O2,-1.62,-0.54,-1.84,0.13,-0.01,0.02,-1.02,-2.82,-1.65,0.07
C3,-0.65,-0.16,-0.91,0.14,-0.14,0.04,-5.82,8.11,-3.20,1.04
C4,-1.52,1.09,-0.24,-0.01,0.00,-0.03,0.25,-1.03,4.08,0.06
C5,-0.23,-1.15,0.06,0.05,-0.04,0.06,-5.44,3.71,2.87,0.12
C6,0.35,-0.63,1.25,-0.14,-0.04,0.07,7.06,1.06,-6.42,0.74
C7,-0.19,-0.50,2.37,-0.10,0.07,-0.08,0.89,1.44,10.57,0.42
C8,0.70,-0.07,3.67,0.10,0.00,0.12,-1.02,-0.09,-7.71,0.51
C9,1.99,0.46,3.39,0.10,0.04,0.00,-7.67,-3.13,-0.64,0.45
C10,2.42,0.47,2.14,-0.06,0.07,0.01,2.49,-0.42,-4.06,0.11
C11,1.68,-0.12,1.01,-0.11,-0.02,-0.03,3.35,2.01,2.90,0.25
O12,0.25,0.54,-1.84,-0.11,0.11,-0.20,4.29,-16.82,13.09,2.47
C13,0.21,1.54,-2.41,0.07,0.03,0.12,-2.52,9.88,-12.88,0.71
H14,-1.19,-2.49,-2.04,0.06,0.05,0.04,0.35,0.01,-1.59,0.02
H15,-0.37,-1.43,-3.17,-0.03,-0.02,-0.06,4.75,1.21,-2.90,0.00
H16,-2.13,-1.88,-3.38,-0.07,-0.15,0.06,-0.57,0.21,-1.29,0.03
H17,-2.45,0.62,0.57,-0.17,-0.05,0.14,3.05,1.27,-2.36,0.46
H18,-0.73,1.71,0.40,0.08,0.06,0.00,-1.86,-1.24,-1.03,0.11
H19,-2.06,1.81,-0.87,-0.07,0.05,0.05,0.49,-0.75,-0.45,0.05
H20,0.28,-1.61,-0.55,-0.07,0.18,0.03,6.16,-6.31,-4.80,0.86
H21,-1.15,-1.62,0.26,0.00,0.05,-0.08,-0.92,-0.91,0.14,0.03
H22,-1.14,-0.87,2.55,-0.04,0.09,-0.02,-1.87,-0.54,0.50,-0.01
H23,0.22,-0.10,4.56,0.09,-0.03,0.04,-0.93,-0.05,2.48,-0.01
H24,2.30,0.60,4.28,-0.13,-0.21,0.04,4.12,1.97,5.15,0.37
H25,3.51,0.82,2.10,0.02,0.04,0.10,-1.64,-0.51,-1.03,0.08
H26,2.41,-0.05,0.14,0.16,0.06,0.08,-2.09,-0.70,0.41,0.17
H27,0.00,2.49,-2.10,0.03,0.04,-0.10,0.17,2.32,2.09,0.06
H28,-0.71,1.39,-3.15,0.00,0.08,0.04,0.85,1.13,-0.24,-0.04
H29,1.11,1.49,-3.09,0.07,-0.11,0.03,-0.58,1.29,0.14,0.09

Sum of the work: 10.13 eV. Energy above the relaxed shape: 10.09 eV